## Bonds broken and formed, calculated (gas phase, 298.15 K, bond dissociation enthalpies in kJ/mol, from a machine-learned potential, ±2 kJ/mol)

CN(CS)C(=O)CS(C)(=O)=O + [H][H] → CS + CNC(=O)CS(C)(=O)=O: ΔH -60.2 kJ/mol
  broken: C-N in CN(CS)C(=O)CS(C)(=O)=O 356.8, H-H in [H][H] 435.4
  formed: C-H in CS 396.7, N-H in CNC(=O)CS(C)(=O)=O 455.7